A distorted molecule, calculated positions (pm) and forces (nN, ±0.014). Atoms in the order of the SMILES, hydrogens last

**C/N=C(/C[SiH3])c1ccc(C)cc1**

Energy above the relaxed shape: 87 zJ

Positions:
C1 68.5 303.2 49.3
N2 -70.8 262.7 50.2
C3 -103.9 144.1 17.0
C4 -249.7 107.6 19.2
Si5 -295.2 11.7 174.5
C6 -9.9 33.7 -19.6
C7 84.9 -12.7 71.2
C8 169.6 -117.7 37.8
C9 162.0 -184.5 -99.8
C10 253.6 -292.4 -123.8
C11 67.8 -131.4 -178.3
C12 -18.1 -27.7 -144.8
H13 102.8 314.5 152.2
H14 74.8 401.3 2.7
H15 135.6 234.4 -2.6
H16 -309.1 199.0 16.3
H17 -275.4 45.8 -67.1
H18 -440.0 -17.5 174.1
H19 -261.8 91.8 293.8
H20 -220.9 -115.8 180.0
H21 91.9 33.3 169.0
H22 242.2 -152.7 110.0
H23 197.0 -384.7 -136.3
H24 328.5 -309.1 -46.7
H25 305.3 -272.7 -217.7
H26 61.0 -177.0 -276.2
H27 -91.1 6.9 -216.8

Forces:
C1 0.012 -0.004 0.012
N2 -0.010 0.007 0.018
C3 -0.029 -0.018 -0.032
C4 -0.013 0.036 0.022
Si5 -0.005 0.003 -0.028
C6 -0.600 -0.062 -1.220
C7 1.108 -1.098 0.026
C8 -0.752 -1.382 -3.976
C9 0.658 5.048 10.511
C10 1.169 -2.315 -2.042
C11 -1.204 -0.767 -3.745
C12 -0.297 0.955 1.221
H13 0.002 -0.001 -0.007
H14 0.001 -0.011 -0.002
H15 0.002 -0.003 -0.010
H16 0.010 -0.012 0.003
H17 0.002 0.000 0.001
H18 0.005 0.000 0.001
H19 -0.003 0.003 0.005
H20 0.004 -0.006 0.004
H21 0.038 -0.036 0.000
H22 0.049 -0.123 -0.131
H23 0.270 -0.334 -0.120
H24 -0.281 0.377 0.121
H25 0.328 -0.463 -0.150
H26 -0.523 0.273 -0.485
H27 0.062 -0.068 0.003

Bond to hydrogen, length, relaxed length, force on H away from its neighbour:
C1–H13 109.1 109.1 -0.006
C1–H14 108.8 108.8 -0.009
C1–H15 109.2 109.2 0.008
C4–H16 109.0 109.0 -0.016
C4–H17 109.2 109.2 -0.001
Si5–H18 147.7 147.7 -0.005
Si5–H19 147.5 147.5 0.005
Si5–H20 147.7 147.7 0.007
C7–H21 108.3 108.3 -0.013
C8–H22 108.2 108.2 -0.015
C10–H23 109.0 109.0 0.156
C10–H24 108.8 108.8 -0.166
C10–H25 109.0 109.0 0.201
C11–H26 108.2 108.2 0.357
C12–H27 108.2 108.2 -0.066